## Calculated conformers (isolated molecules, atoms numbered as in the SMILES, hydrogens last, from a machine-learned potential, ±0.4 kJ/mol)

### C[N+](C)([O-])CCF

{"conformer": "1", "shape": "C1-N2-C5-C6 -176°; N2-C5-C6-F7 -85°", "energy_above_the_lowest_kj_per_mol": 0.00}
{"conformer": "2", "shape": "C1-N2-C5-C6 166°; N2-C5-C6-F7 176°", "energy_above_the_lowest_kj_per_mol": 9.75}
{"conformer": "3", "shape": "C1-N2-C5-C6 -67°; N2-C5-C6-F7 69°", "energy_above_the_lowest_kj_per_mol": 11.28}
{"conformer": "4", "shape": "C1-N2-C5-C6 61°; N2-C5-C6-F7 -180°", "energy_above_the_lowest_kj_per_mol": 20.68}

### C[N+](C)([O-])CCN

{"conformer": "1", "shape": "C1-N2-C5-C6 77°; N2-C5-C6-N7 83°; C5-C6-N7-H18 -178°; hydrogen bond N7-H···O4 2.10 Å", "energy_above_the_lowest_kj_per_mol": 0.00}
{"conformer": "2", "shape": "C1-N2-C5-C6 171°; N2-C5-C6-N7 -73°; C5-C6-N7-H18 -69°; hydrogen bond N7-H···O4 2.07 Å", "energy_above_the_lowest_kj_per_mol": 2.69}
{"conformer": "3", "shape": "C1-N2-C5-C6 66°; N2-C5-C6-N7 -89°; C5-C6-N7-H18 166°", "energy_above_the_lowest_kj_per_mol": 7.97}
{"conformer": "4", "shape": "C1-N2-C5-C6 62°; N2-C5-C6-N7 165°; C5-C6-N7-H18 -74°", "energy_above_the_lowest_kj_per_mol": 9.31}
{"conformer": "5", "shape": "C1-N2-C5-C6 61°; N2-C5-C6-N7 -89°; C5-C6-N7-H18 92°", "energy_above_the_lowest_kj_per_mol": 12.01}

### C[N+](C)([O-])CCOC(F)(F)F

{"conformer": "1", "shape": "C1-N2-C5-C6 65°; N2-C5-C6-O7 -89°; C5-C6-O7-C8 178°; C6-O7-C8-F9 -61°", "energy_above_the_lowest_kj_per_mol": 0.00}
{"conformer": "2", "shape": "C1-N2-C5-C6 67°; N2-C5-C6-O7 -84°; C5-C6-O7-C8 -97°; C6-O7-C8-F9 57°", "energy_above_the_lowest_kj_per_mol": 1.23}
{"conformer": "3", "shape": "C1-N2-C5-C6 75°; N2-C5-C6-O7 -176°; C5-C6-O7-C8 -177°; C6-O7-C8-F9 -61°", "energy_above_the_lowest_kj_per_mol": 7.46}

### C[N+](C)([O-])CCS

{"conformer": "1", "shape": "C1-N2-C5-C6 -166°; N2-C5-C6-S7 84°; C5-C6-S7-H18 -54°", "energy_above_the_lowest_kj_per_mol": 0.00}
{"conformer": "2", "shape": "C1-N2-C5-C6 -67°; N2-C5-C6-S7 -172°; C5-C6-S7-H18 70°", "energy_above_the_lowest_kj_per_mol": 1.37}
{"conformer": "3", "shape": "C1-N2-C5-C6 -172°; N2-C5-C6-S7 170°; C5-C6-S7-H18 69°", "energy_above_the_lowest_kj_per_mol": 2.18}
{"conformer": "4", "shape": "C1-N2-C5-C6 173°; N2-C5-C6-S7 94°; C5-C6-S7-H18 72°", "energy_above_the_lowest_kj_per_mol": 4.97}
{"conformer": "5", "shape": "C1-N2-C5-C6 -170°; N2-C5-C6-S7 177°; C5-C6-S7-H18 -169°", "energy_above_the_lowest_kj_per_mol": 7.10}